**Computed isomers (gas phase, 298.15 K, ±1.1 kJ/mol)**

C11H10ClN

isomer: ΔH relative to the lowest isomer listed (kJ/mol)
C#CC[C@@H]1N[C@H]1c1ccc(Cl)cc1: 0.0
C#CC[C@@H]1N[C@@H]1c1ccc(Cl)cc1: 3.1

C18H32O2

C[C@@H]1C[C@@H]([C@H](CCO)C[C@@H]2CCCOCC2)C[C@@H]2C[C@@H]21: 0.0
C[C@@H]1C[C@@H]([C@@H](CCO)C[C@H]2CCCOCC2)C[C@H]2C[C@H]21: 4.4